Bond lengths and angles of O=C(NBr)NC(F)(F)F, computed (isolated molecules, atoms numbered as in the SMILES, hydrogens last):

bond	length (Å)
O1=C2	1.205
C2-N3	1.398
N3-Br4	1.864
C2-N5	1.373
N5-C6	1.409
C6-F7	1.328
C6-F8	1.334
C6-F9	1.325

angle	value (degrees)
O1-C2-N3	120.3
O1-C2-N5	124.4
N3-C2-N5	115.2
C2-N3-Br4	120.2
C2-N5-C6	121.5
N5-C6-F7	113.0
N5-C6-F8	107.3
N5-C6-F9	112.4
F7-C6-F8	108.0
F7-C6-F9	107.5
F8-C6-F9	108.4